Bond dissociation enthalpies (computed, gas phase, 298.15 K, from a machine-learned potential, ±0.5 kcal/mol):

CCC(=O)NCC(N)=O

bond,radicals formed,bond dissociation enthalpy (kcal/mol)
N-H,CCC(=O)NCC([NH])=O + hydrogen atom ([H]),113.9
N-H,CCC(=O)[N]CC(N)=O + hydrogen atom ([H]),108.3
C-N,CCC(=O)NC[C]=O + amino radical ([NH2]),101.5
C-H,[CH2]CC(=O)NCC(N)=O + hydrogen atom ([H]),101.4
C-N,CC[C]=O + [NH]CC(N)=O,95.8
C-N,CCC([NH])=O + [CH2]C(N)=O,93.9
C-H,C[CH]C(=O)NCC(N)=O + hydrogen atom ([H]),93.3
C-C,ethyl radical ([CH2]C) + NC(=O)CN[C]=O,88.7
C-C,methyl radical ([CH3]) + [CH2]C(=O)NCC(N)=O,86.4
C-H,CCC(=O)N[CH]C(N)=O + hydrogen atom ([H]),84.8
C-C,[CH2]NC(=O)CC + N[C]=O,82.7

CCC(=O)NCC1CC1

bond,radicals formed,bond dissociation enthalpy (kcal/mol)
C-H,CCC(=O)NCC1[CH]C1 + hydrogen atom ([H]),108.8
N-H,CCC(=O)[N]CC1CC1 + hydrogen atom ([H]),107.1
C-H,CCC(=O)NC[C]1CC1 + hydrogen atom ([H]),106.6
C-H,[CH2]CC(=O)NCC1CC1 + hydrogen atom ([H]),101.8
C-N,CC[C]=O + [NH]CC1CC1,96.1
C-H,C[CH]C(=O)NCC1CC1 + hydrogen atom ([H]),93.5
C-N,CCC([NH])=O + [CH2]C1CC1,92.8
C-C,[CH2]NC(=O)CC + [CH]1CC1,92.5
C-H,CCC(=O)N[CH]C1CC1 + hydrogen atom ([H]),92.3
C-C,ethyl radical ([CH2]C) + O=[C]NCC1CC1,86.9
C-C,methyl radical ([CH3]) + [CH2]C(=O)NCC1CC1,86.5

CCC(=O)NCC=O

bond,radicals formed,bond dissociation enthalpy (kcal/mol)
N-H,CCC(=O)[N]CC=O + hydrogen atom ([H]),108.5
C-H,[CH2]CC(=O)NCC=O + hydrogen atom ([H]),101.7
C-N,CC[C]=O + [NH]CC=O,97.2
C-H,C[CH]C(=O)NCC=O + hydrogen atom ([H]),93.4
C-H,CCC(=O)NC[C]=O + hydrogen atom ([H]),91.1
C-N,CCC([NH])=O + [CH2]C=O,89.2
C-C,ethyl radical ([CH2]C) + O=[C]NCC=O,88.3
C-C,methyl radical ([CH3]) + [CH2]C(=O)NCC=O,86.3
C-H,CCC(=O)N[CH]C=O + hydrogen atom ([H]),79.4
C-C,[CH2]NC(=O)CC + formyl radical ([CH]=O),78.0

CCC(=O)NCCN

bond,radicals formed,bond dissociation enthalpy (kcal/mol)
N-H,CCC(=O)[N]CCN + hydrogen atom ([H]),107.3
C-H,[CH2]CC(=O)NCCN + hydrogen atom ([H]),101.6
N-H,CCC(=O)NCC[NH] + hydrogen atom ([H]),99.9
C-N,CCC([NH])=O + [CH2]CN,97.3
C-N,CC[C]=O + [NH]CCN,96.6
C-H,C[CH]C(=O)NCCN + hydrogen atom ([H]),93.5
C-H,CCC(=O)N[CH]CN + hydrogen atom ([H]),92.2
C-H,CCC(=O)NC[CH]N + hydrogen atom ([H]),91.4
C-N,[CH2]CNC(=O)CC + amino radical ([NH2]),87.9
C-C,ethyl radical ([CH2]C) + NCCN[C]=O,86.9
C-C,methyl radical ([CH3]) + [CH2]C(=O)NCCN,86.3
C-C,[CH2]NC(=O)CC + [CH2]N,77.8